Calculated reaction energies (isolated molecules, 298.15 K, machine-learned potential, ±0.8 kcal/mol)

reaction,ΔH (kcal/mol),Gibbs energy of reaction (kcal/mol)
CS(=O)(=O)c1ccc(O)cc1 + ClCl → O=S(=O)(CCl)c1ccc(O)cc1 + Cl,-23.4,-22.8
CS(=O)(=O)c1ccc(O)cc1 + ClCl → CS(=O)(=O)c1ccc(O)cc1Cl + Cl,-25.4,-24.5
CS(=O)(=O)c1ccc(O)cc1 + ClCl → CS(=O)(=O)c1ccc(O)c(Cl)c1 + Cl,-29.8,-29.0
CS(=O)(=O)c1ccc(O)cc1 + O[N+](=O)[O-] → CS(=O)(=O)c1ccc(O)cc1[N+](=O)[O-] + O,-22.4,-20.6
N#CC1CCC(Br)CC1 + ClCl → N#CC1CCC(Br)C(Cl)C1 + Cl,-28.3,-27.6
N#CC1CCC(Br)CC1 → N#CC1CC=CCC1 + Br,18.4,7.1
N#CC1CCC(Br)CC1 + N → N#CC1CCC(N)CC1 + Br,5.3,5.6
N#CC1CCC(Br)CC1 + C → C#N + CC1CCC(Br)CC1,9.3,8.7
CC(=O)ON1CCOC(C(C)C)C1 + ClCl → CC(=O)ON1CCOC(C(C)C)C1Cl + Cl,-30.0,-29.1
CC(=O)ON1CCOC(C(C)C)C1 + ClCl → CC(=O)ON1CC(Cl)OC(C(C)C)C1 + Cl,-31.4,-30.8
CC(=O)ON1CCOC(C(C)C)C1 + C → CC + CC(C)C1CN(OC=O)CCO1,9.5,9.0
CC1CCCC1C(F)F + C → CC1CCCC1C + FCF,9.7,7.9
CC1CCCC1C(F)F + ClCl → CC1CCCC1(Cl)C(F)F + Cl,-30.0,-29.1
CC1CCCC1C(F)F + ClCl → CC1CC(Cl)CC1C(F)F + Cl,-32.1,-31.2
CSc1ccc2c(C#N)c[nH]c2c1 + ClCl → CSc1ccc2c(C#N)c[nH]c2c1Cl + Cl,-29.0,-28.3
CSc1ccc2c(C#N)c[nH]c2c1 + C → C#N + CSc1ccc2c(C)c[nH]c2c1,10.6,9.8
CSc1ccc2c(C#N)c[nH]c2c1 + OO → CS(=O)c1ccc2c(C#N)c[nH]c2c1 + O,-52.3,-50.5
CSc1ccc2c(C#N)c[nH]c2c1 + O[N+](=O)[O-] → CSc1ccc2c(C#N)c([N+](=O)[O-])[nH]c2c1 + O,-25.2,-23.4
COc1cccnc1S(C)(=O)=O + ClCl → COc1cccnc1S(=O)(=O)CCl + Cl,-22.1,-21.4
COc1cccnc1S(C)(=O)=O + ClCl → COc1c(Cl)ccnc1S(C)(=O)=O + Cl,-26.3,-25.8
COc1cccnc1S(C)(=O)=O + ClCl → COc1cc(Cl)cnc1S(C)(=O)=O + Cl,-28.0,-27.6
COc1cccnc1S(C)(=O)=O + O[N+](=O)[O-] → COc1c([N+](=O)[O-])ccnc1S(C)(=O)=O + O,-20.5,-19.3
COc1cncc(C(C)C)c1 + C → CC + CCc1cncc(OC)c1,4.0,2.8
COc1cncc(C(C)C)c1 + O[N+](=O)[O-] → COc1cc(C(C)C)cnc1[N+](=O)[O-] + O,-25.5,-24.5
COc1cncc(C(C)C)c1 + ClCl → COc1cncc(C(C)(C)Cl)c1 + Cl,-31.0,-29.7
COc1cncc(C(C)C)c1 + ClCl → COc1cncc(C(C)CCl)c1 + Cl,-28.4,-28.0
CCC(Br)NC(=O)c1ccccc1 + O[N+](=O)[O-] → CCC(Br)NC(=O)c1ccccc1[N+](=O)[O-] + O,-24.9,-23.2
CCC(Br)NC(=O)c1ccccc1 + Cl → CCC(Cl)NC(=O)c1ccccc1 + Br,2.0,1.8
CCC(Br)NC(=O)c1ccccc1 + ClCl → CCC(Br)NC(=O)c1cccc(Cl)c1 + Cl,-28.8,-28.1
CCC(Br)NC(=O)c1ccccc1 + N → CCC(N)NC(=O)c1ccccc1 + Br,2.1,2.5